## Bonds broken and formed, computed (isolated molecules, 298.15 K, bond dissociation enthalpies in kJ/mol, from a machine-learned potential, ±2 kJ/mol)

c1cn[nH]c1 + S → Sc1cc[nH]n1 + [H][H]: ΔH 50 kJ/mol
  broken: C-H in c1cn[nH]c1 491, S-H in S 380
  formed: C-S in Sc1cc[nH]n1 386, H-H in [H][H] 435

CSCC(=O)NCF + N → NNCF + CSCC=O: ΔH 198 kJ/mol
  broken: N-C in CSCC(=O)NCF 409, N-H in N 449
  formed: N-N in NNCF 283, C-H in CSCC=O 377

OCCc1ccc(O)s1 + S → OCCc1ccc(S)s1 + O: ΔH -38 kJ/mol
  broken: C-O in OCCc1ccc(O)s1 462, S-H in S 380
  formed: C-S in OCCc1ccc(S)s1 384, O-H in O 496